Bonds broken and formed, calculated (gas phase, 298.15 K, bond dissociation enthalpies in kcal/mol, machine-learned potential, ±0.6 kcal/mol)

CC(=O)NC(N)C(=O)NCS(C)(=O)=O + N -> CS(N)(=O)=O + CNC(=O)C(N)NC(C)=O: ΔH 0.0 kcal/mol
  broken: S-C in CC(=O)NC(N)C(=O)NCS(C)(=O)=O 64.8, N-H in N 107.2
  formed: S-N in CS(N)(=O)=O 78.4, C-H in CNC(=O)C(N)NC(C)=O 93.6

CC(=O)NC(N)C(=O)NC[N+](=O)[O-] + Cl -> NC(Cl)C(=O)NC[N+](=O)[O-] + CC(N)=O: ΔH 9.2 kcal/mol
  broken: C-N in CC(=O)NC(N)C(=O)NC[N+](=O)[O-] 84.0, Cl-H in Cl 103.0
  formed: C-Cl in NC(Cl)C(=O)NC[N+](=O)[O-] 66.2, N-H in CC(N)=O 111.6